## Acidities, computed (gas phase, 298.15 K, ±0.03 eV)

### CC(Cl)c1cc(Cl)c(S(C)(=O)=O)c(NO)c1

ion formed: atom | deprotonation enthalpy (eV)
- CC(Cl)c1cc(Cl)c(S(C)(=O)=O)c([N-]O)c1: N | 14.600
- CC(Cl)c1cc(Cl)c(S(C)(=O)=O)c(N[O-])c1: O | 14.678
- [CH2-]S(=O)(=O)c1c(Cl)cc(C(C)Cl)cc1NO: C | 15.358

### CC(Cn1nccc1N)C(O)(C(F)=CN)N(O)c1nnn[nH]1

- CC(Cn1nccc1N)C(O)(C(F)=CN)N(O)c1nnn[n-]1: N | 14.084
- CC(Cn1nccc1N)C(O)(C(F)=CN)N([O-])c1nnn[nH]1: O | 14.380
- CC(Cn1nccc1N)C([O-])(C(F)=CN)N(O)c1nnn[nH]1: O | 14.621
- CC(Cn1nccc1N)C(O)(C(F)=C[NH-])N(O)c1nnn[nH]1: N | 15.216